Conformers, calculated (isolated molecules, atoms numbered as in the SMILES, hydrogens last, machine-learned potential, ±0.1 kcal/mol)

COC(=O)COC(=S)CCl

conformer	shape	energy above the lowest (kcal/mol)
1	C1-O2-C3-O4 0°; O2-C3-C5-O6 -171°; C3-C5-O6-C7 75°; C5-O6-C7-S8 1°; O6-C7-C9-Cl10 -64°	0.00
2	C1-O2-C3-O4 -4°; O2-C3-C5-O6 -13°; C3-C5-O6-C7 -74°; C5-O6-C7-S8 2°; O6-C7-C9-Cl10 69°	0.74
3	C1-O2-C3-O4 -4°; O2-C3-C5-O6 -15°; C3-C5-O6-C7 -71°; C5-O6-C7-S8 -2°; O6-C7-C9-Cl10 -72°	0.80
4	C1-O2-C3-O4 0°; O2-C3-C5-O6 171°; C3-C5-O6-C7 -73°; C5-O6-C7-S8 -3°; O6-C7-C9-Cl10 -67°	0.90
5	C1-O2-C3-O4 -1°; O2-C3-C5-O6 175°; C3-C5-O6-C7 175°; C5-O6-C7-S8 -3°; O6-C7-C9-Cl10 -75°	1.87

C=CBCF

conformer	shape	energy above the lowest (kcal/mol)
1	C1-C2-B3-C4 180°; C2-B3-C4-F5 0°	0.00
2	C1-C2-B3-C4 0°; C2-B3-C4-F5 179°	2.97